**Bond dissociation enthalpy by substituent, calculated (gas phase, 298.15 K, from a machine-learned potential, ±0.5 kcal/mol)**

substituent	molecule	product	bond dissociation enthalpy (kcal/mol)
tert-butyl	CC(C)(C)C(O)C(=O)OCN	CC(C)(C)C(O)[C]=O + NC[O]	99.6
dimethylamino	CN(C)C(O)C(=O)OCN	CN(C)C(O)[C]=O + NC[O]	100.5
carboxy	NCOC(=O)C(O)C(=O)O	NC[O] + O=[C]C(O)C(=O)O	101.1
benzyl	NCOC(=O)C(O)Cc1ccccc1	NC[O] + O=[C]C(O)Cc1ccccc1	101.7
methylthio	CSC(O)C(=O)OCN	CSC(O)[C]=O + NC[O]	101.7
phenyl	NCOC(=O)C(O)c1ccccc1	NC[O] + O=[C]C(O)c1ccccc1	101.7
methoxy	COC(O)C(=O)OCN	COC(O)[C]=O + NC[O]	101.8
aminomethyl	NCOC(=O)C(O)CN	NC[O] + NCC(O)[C]=O	101.8
bromo	NCOC(=O)C(O)Br	NC[O] + O=[C]C(O)Br	102.2
ethyl	CCC(O)C(=O)OCN	CCC(O)[C]=O + NC[O]	102.3
trifluoromethyl	NCOC(=O)C(O)C(F)(F)F	NC[O] + O=[C]C(O)C(F)(F)F	102.4
nitro	NCOC(=O)C(O)[N+](=O)[O-]	NC[O] + O=[C]C(O)[N+](=O)[O-]	102.6

substituent	molecule	product	bond dissociation enthalpy (kcal/mol)
methyl	CCSCOC(C)=O	CC[S] + [CH2]OC(C)=O	71.8
methoxymethyl	COCCSCOC(C)=O	COCC[S] + [CH2]OC(C)=O	72.2
tert-butyl	CC(=O)OCSCC(C)(C)C	[CH2]OC(C)=O + CC(C)(C)C[S]	72.3
acetoxy	CC(=O)OCSCOC(C)=O	[CH2]OC(C)=O + CC(=O)OC[S]	72.6
hydroxymethyl	CC(=O)OCSCCO	[CH2]OC(C)=O + OCC[S]	73.2
trifluoromethyl	CC(=O)OCSCC(F)(F)F	[CH2]OC(C)=O + FC(F)(F)C[S]	74.3
methoxycarbonyl	COC(=O)CSCOC(C)=O	COC(=O)C[S] + [CH2]OC(C)=O	74.4
acetyl	CC(=O)CSCOC(C)=O	CC(=O)C[S] + [CH2]OC(C)=O	74.9
phenyl	CC(=O)OCSCc1ccccc1	[CH2]OC(C)=O + [S]Cc1ccccc1	75.1
carboxy	CC(=O)OCSCC(=O)O	[CH2]OC(C)=O + O=C(O)C[S]	75.1
acetamido	CC(=O)NCSCOC(C)=O	CC(=O)NC[S] + [CH2]OC(C)=O	75.6
cyano	CC(=O)OCSCC#N	[CH2]OC(C)=O + N#CC[S]	75.7

substituent	molecule	product	bond dissociation enthalpy (kcal/mol)
trimethylsilyl	C[Si](C)(C)C[SiH2]c1ccc(F)cc1	C[Si](C)(C)C[SiH]c1ccc(F)cc1 + [H]	91.0
H	C[SiH2]c1ccc(F)cc1	C[SiH]c1ccc(F)cc1 + [H]	91.6
carbamoyl	NC(=O)C[SiH2]c1ccc(F)cc1	NC(=O)C[SiH]c1ccc(F)cc1 + [H]	91.6
mercapto	Fc1ccc([SiH2]CS)cc1	Fc1ccc([SiH]CS)cc1 + [H]	91.9
4-nitrophenyl	O=[N+]([O-])c1ccc(C[SiH2]c2ccc(F)cc2)cc1	O=[N+]([O-])c1ccc(C[SiH]c2ccc(F)cc2)cc1 + [H]	92.1
propargyl	C#CCC[SiH2]c1ccc(F)cc1	C#CCC[SiH]c1ccc(F)cc1 + [H]	92.4
cyano	N#CC[SiH2]c1ccc(F)cc1	N#CC[SiH]c1ccc(F)cc1 + [H]	92.4